Computed bond lengths and angles (gas phase, atoms numbered as in the SMILES, hydrogens last)

COC[C@@H]1C=C[C@@H](CC(C)=O)C=C1:

bond: length (Å)
- C1-O2: 1.408
- O2-C3: 1.410
- C3-C4: 1.524
- C4-C5: 1.499
- C5=C6: 1.333
- C6-C7: 1.500
- C7-C8: 1.532
- C8-C9: 1.514
- C9-C10: 1.507
- C9=O11: 1.212
- C7-C12: 1.499
- C12=C13: 1.333
- C13-C4: 1.499
- C1-H14: 1.095
- C1-H15: 1.086
- C1-H16: 1.094
- C3-H17: 1.098
- C3-H18: 1.097
- C4-H19: 1.097
- C5-H20: 1.084
- C6-H21: 1.082
- C7-H22: 1.095
- C8-H23: 1.096
- C8-H24: 1.093
- C10-H25: 1.090
- C10-H26: 1.085
- C10-H27: 1.090
- C12-H28: 1.085
- C13-H29: 1.082

angle: value (degrees)
- C1-O2-C3: 111.5
- O2-C3-C4: 108.7
- C3-C4-C5: 110.0
- C3-C4-C13: 110.8
- C5-C4-C13: 112.2
- C4-C5-C6: 124.1
- C5-C6-C7: 123.8
- C6-C7-C8: 110.8
- C6-C7-C12: 111.9
- C8-C7-C12: 109.8
- C7-C8-C9: 114.4
- C8-C9-C10: 116.0
- C8-C9-O11: 122.1
- C10-C9-O11: 121.9

O=C(O)[C@H]1CCN=N1:

bond: length (Å)
- O1=C2: 1.203
- C2-O3: 1.341
- C2-C4: 1.512
- C4-C5: 1.519
- C5-C6: 1.526
- C6-N7: 1.481
- N7=N8: 1.235
- N8-C4: 1.513
- O3-H9: 0.966
- C4-H10: 1.086
- C5-H11: 1.085
- C5-H12: 1.087
- C6-H13: 1.089
- C6-H14: 1.087

angle: value (degrees)
- O1-C2-O3: 123.7
- O1-C2-C4: 124.4
- O3-C2-C4: 111.9
- C2-C4-C5: 113.3
- C2-C4-N8: 105.3
- C5-C4-N8: 104.8
- C4-C5-C6: 101.9
- C5-C6-N7: 105.3
- C6-N7-N8: 112.9
- N7-N8-C4: 111.4

O=[N+]([O-])/C=C/C=C/OC(F)(F)F:

bond: length (Å)
- O1=N2: 1.223
- N2-O3: 1.225
- N2-C4: 1.450
- C4=C5: 1.335
- C5-C6: 1.442
- C6=C7: 1.334
- C7-O8: 1.373
- O8-C9: 1.355
- C9-F10: 1.331
- C9-F11: 1.313
- C9-F12: 1.331
- C4-H13: 1.077
- C5-H14: 1.083
- C6-H15: 1.081
- C7-H16: 1.081

angle: value (degrees)
- O1-N2-O3: 125.1
- O1-N2-C4: 119.1
- O3-N2-C4: 115.8
- N2-C4-C5: 120.3
- C4-C5-C6: 122.9
- C5-C6-C7: 120.4
- C6-C7-O8: 119.6
- C7-O8-C9: 115.7
- O8-C9-F10: 111.8
- O8-C9-F11: 107.8
- O8-C9-F12: 111.8
- F10-C9-F11: 109.1
- F10-C9-F12: 107.2
- F11-C9-F12: 109.1

O=[N+]([O-])/C=C\C=C\OC(F)(F)F:

bond: length (Å)
- O1=N2: 1.225
- N2-O3: 1.225
- N2-C4: 1.447
- C4=C5: 1.340
- C5-C6: 1.444
- C6=C7: 1.335
- C7-O8: 1.372
- O8-C9: 1.354
- C9-F10: 1.332
- C9-F11: 1.313
- C9-F12: 1.332
- C4-H13: 1.076
- C5-H14: 1.084
- C6-H15: 1.077
- C7-H16: 1.081

angle: value (degrees)
- O1-N2-O3: 124.7
- O1-N2-C4: 119.8
- O3-N2-C4: 115.5
- N2-C4-C5: 125.2
- C4-C5-C6: 130.3
- C5-C6-C7: 118.4
- C6-C7-O8: 119.7
- C7-O8-C9: 115.6
- O8-C9-F10: 111.8
- O8-C9-F11: 107.9
- O8-C9-F12: 111.8
- F10-C9-F11: 109.1
- F10-C9-F12: 107.1
- F11-C9-F12: 109.1

N=C(CO)c1ccco1:

bond: length (Å)
- N1=C2: 1.275
- C2-C3: 1.509
- C3-O4: 1.398
- C2-C5: 1.456
- C5:C6: 1.362
- C6:C7: 1.427
- C7:C8: 1.356
- C8:O9: 1.356
- O9:C5: 1.363
- N1-H10: 1.017
- C3-H11: 1.095
- C3-H12: 1.095
- O4-H13: 0.969
- C6-H14: 1.076
- C7-H15: 1.075
- C8-H16: 1.074

angle: value (degrees)
- N1-C2-C3: 117.5
- N1-C2-C5: 125.4
- C3-C2-C5: 117.1
- C2-C3-O4: 111.5
- C2-C5-C6: 132.6
- C2-C5-O9: 117.4
- C6-C5-O9: 110.1
- C5-C6-C7: 106.4
- C6-C7-C8: 105.9
- C7-C8-O9: 110.9
- C8-O9-C5: 106.8

O=[N+]([O-])c1ccc([C@H](Br)CCCCl)cc1:

bond: length (Å)
- O1=N2: 1.222
- N2-O3: 1.222
- N2-C4: 1.468
- C4:C5: 1.384
- C5:C6: 1.390
- C6:C7: 1.393
- C7-C8: 1.500
- C8-Br9: 1.968
- C8-C10: 1.520
- C10-C11: 1.524
- C11-C12: 1.514
- C12-Cl13: 1.792
- C7:C14: 1.397
- C14:C15: 1.385
- C15:C4: 1.388
- C5-H16: 1.078
- C6-H17: 1.082
- C8-H18: 1.087
- C10-H19: 1.091
- C10-H20: 1.093
- C11-H21: 1.092
- C11-H22: 1.090
- C12-H23: 1.087
- C12-H24: 1.085
- C14-H25: 1.081
- C15-H26: 1.078

angle: value (degrees)
- O1-N2-O3: 124.9
- O1-N2-C4: 117.5
- O3-N2-C4: 117.6
- N2-C4-C5: 118.8
- N2-C4-C15: 118.8
- C5-C4-C15: 122.4
- C4-C5-C6: 118.3
- C5-C6-C7: 120.8
- C6-C7-C8: 119.3
- C6-C7-C14: 119.4
- C8-C7-C14: 121.3
- C7-C8-Br9: 109.6
- C7-C8-C10: 112.8
- Br9-C8-C10: 110.4